## Tautomers, calculated (gas phase, 298.15 K, ±0.016 eV)

tautomer A         tautomer B         ΔH (A to B) (eV)  ΔG (A to B) (eV)  B at equilibrium (%)
CNc1nc[nH]c1N(C)C  CNc1[nH]cnc1N(C)C  -0.054            -0.072            94
N=C1CC(CN)=NO1     NCc1cc(N)on1       -0.346            -0.350            >99
N=c1cc(CN)[nH]o1   NCc1cc(N)on1       -0.724            -0.730            >99